Isomers of C6H7FO3, calculated (gas phase, 298.15 K, from a machine-learned potential, ±1.9 kJ/mol)

isomer	ΔH relative to the lowest isomer listed (kJ/mol)
O=C(/C=C/[C@@H](O)F)[C@@H]1CO1	135.7
C=CCC(=O)OC(=O)CF	0.0